Enthalpies of isomers (computed, isolated molecules, 298.15 K)

C6H7NO2 (±0.018 eV):

| isomer | ΔH relative to the lowest isomer listed (eV) |
| --- | --- |
| C/C(=N/O)c1ccco1 | 2.794 |
| Cc1ccc(C(=O)O)[nH]1 | 0.000 |
| N#CC[C@@H]1C=CCOO1 | 4.332 |
| C#CN1C[C@@H]1OC(C)=O | 3.772 |
| O=[N+]([O-])C#CCC1CC1 | 6.723 |
| N[C@@H]1O[C@H]1c1ccco1 | 2.508 |

C11H10O5 (±0.011 eV):

| isomer | ΔH relative to the lowest isomer listed (eV) |
| --- | --- |
| O=C(O)/C=C/C(=O)OCOc1ccccc1 | 0.000 |
| O=C(O)/C=C\C(=O)OCOc1ccccc1 | 0.118 |

C9H17NO (±0.009 eV):

| isomer | ΔH relative to the lowest isomer listed (eV) |
| --- | --- |
| CC(=O)C[C@@H]1CC[C@@H]1N(C)C | 0.066 |
| CC(=O)C[C@@H]1CC[C@H]1N(C)C | 0.000 |

C11H18N2OSSi (±0.03 eV):

| isomer | ΔH relative to the lowest isomer listed (eV) |
| --- | --- |
| C#Cc1scnc1[C@@H](CO)[C@@H](N)[Si](C)(C)C | 2.694 |
| COc1ccc(NC(=S)N[Si](C)(C)C)cc1 | 0.000 |
| C[Si](C)(C)[C@@H]1CC[C@H]2SCc3nnoc3[C@@H]12 | 2.199 |

C13H23N2O4PS (±0.013 eV):

| isomer | ΔH relative to the lowest isomer listed (eV) |
| --- | --- |
| C[P@@](CCCO)[C@@H]1CC[C@@H](S(=O)(=O)Nc2ccco2)NC1 | 0.000 |
| C[P@@](CCCO)[C@@H]1CC[C@H](S(=O)(=O)Nc2ccco2)NC1 | 0.040 |
| C[P@@](CCCO)[C@H]1CC[C@H](S(=O)(=O)Nc2ccco2)NC1 | 0.056 |
| C[P@@](CCCO)[C@H]1CC[C@@H](S(=O)(=O)Nc2ccco2)NC1 | 0.039 |

C8H12N2O (±0.02 eV):

| isomer | ΔH relative to the lowest isomer listed (eV) |
| --- | --- |
| C=C[C@@H](N)C(=O)NCC#CC | 1.704 |
| C=C(C)c1cc(COC)n[nH]1 | 1.231 |
| CC(=O)c1cc(C(C)C)[nH]n1 | 0.000 |
| CC(=O)C1(C#N)CCNCC1 | 0.161 |
| CN(C)c1ncccc1CO | 0.385 |
| CC(=O)N[C@H]1C=C[C@H](N)C=C1 | 0.279 |
| CN(C)c1cccc(NO)c1 | 1.810 |
| COc1ccc(C(C)C)nn1 | 0.921 |
| CO[C@@H](N)Cc1ccncc1 | 0.275 |
| CNCc1cccc(NO)c1 | 1.718 |
| C#CN1CC[C@@H](NC(C)=O)C1 | 1.583 |
| C#C[C@@H]1CCC[C@@H](C(N)=O)N1 | 0.927 |